## Calculated bonds broken and formed (gas phase, 298.15 K, bond dissociation enthalpies in kJ/mol, machine-learned potential, ±2 kJ/mol)

O=CC1CCN(C=O)C1 + N → NC1CCN(C=O)C1 + C=O; broken C-C in O=CC1CCN(C=O)C1 341.3, N-H in N 448.6; formed C-N in NC1CCN(C=O)C1 359.9, C-H in C=O 368.5; ΔH 789.9 - 728.4 = 61.5 kJ/mol

C#CC=CCO + BrBr → C#CC=CBr + OCBr; broken C-C in C#CC=CCO 417.5, Br-Br in BrBr 192.5; formed C-Br in C#CC=CBr 342.2, C-Br in OCBr 287.5; ΔH 610.0 - 629.7 = -19.7 kJ/mol

CC(N)C(=O)NCCN + Cl → CCl + NCCNC(=O)CN; broken C-C in CC(N)C(=O)NCCN 308.9, Cl-H in Cl 431.1; formed C-Cl in CCl 349.7, C-H in NCCNC(=O)CN 346.5; ΔH 740.0 - 696.2 = 43.8 kJ/mol